**Computed electron affinities of radicals (gas phase, 298.15 K, ±0.02 eV)**

radical,anion,electron affinity (eV)
C=CCCC([O])(F)C#N,C=CCCC([O-])(F)C#N,3.853
[O]B(O)C(Br)CO,[O-]B(O)C(Br)CO,3.867
CN(C)C(=O)[CH]C=O,CN(C)C(=O)[CH-]C=O,2.631